Bond dissociation enthalpy by substituent (computed, isolated molecules, 298.15 K, ±2 kJ/mol)

substituent,molecule,product,bond dissociation enthalpy (kJ/mol)
vinyl,C=CCNC(=O)CC(C)(C)C,[CH2]C=C + CC(C)(C)CC([NH])=O,339
isopropenyl,C=C(C)CNC(=O)CC(C)(C)C,[CH2]C(=C)C + CC(C)(C)CC([NH])=O,347
4-methoxyphenyl,COc1ccc(CNC(=O)CC(C)(C)C)cc1,[CH2]c1ccc(OC)cc1 + CC(C)(C)CC([NH])=O,353
phenyl,CC(C)(C)CC(=O)NCc1ccccc1,CC(C)(C)CC([NH])=O + [CH2]c1ccccc1,353
formyl,CC(C)(C)CC(=O)NCC=O,CC(C)(C)CC([NH])=O + [CH2]C=O,376
carboxy,CC(C)(C)CC(=O)NCC(=O)O,CC(C)(C)CC([NH])=O + [CH2]C(=O)O,386
H,CNC(=O)CC(C)(C)C,[CH3] + CC(C)(C)CC([NH])=O,396
methoxy,COCNC(=O)CC(C)(C)C,[CH2]OC + CC(C)(C)CC([NH])=O,402
ethyl,CCCNC(=O)CC(C)(C)C,[CH2]CC + CC(C)(C)CC([NH])=O,404
tert-butyl,CC(C)(C)CNC(=O)CC(C)(C)C,[CH2]C(C)(C)C + CC(C)(C)CC([NH])=O,408
aminomethyl,CC(C)(C)CC(=O)NCCN,CC(C)(C)CC([NH])=O + [CH2]CN,410
hydroxymethyl,CC(C)(C)CC(=O)NCCO,CC(C)(C)CC([NH])=O + [CH2]CO,413

substituent,molecule,product,bond dissociation enthalpy (kJ/mol)
hydroxymethyl,CC(=O)OCCCCO,CC(=O)OC[CH]CCO + [H],411
isopropyl,CC(=O)OCCCC(C)C,CC(=O)OC[CH]CC(C)C + [H],413
phenyl,CC(=O)OCCCc1ccccc1,CC(=O)OC[CH]Cc1ccccc1 + [H],415
ethyl,CCCCCOC(C)=O,CCC[CH]COC(C)=O + [H],416
H,CCCOC(C)=O,C[CH]COC(C)=O + [H],416
dimethylamino,CC(=O)OCCCN(C)C,CC(=O)OC[CH]CN(C)C + [H],418
methyl,CCCCOC(C)=O,CC[CH]COC(C)=O + [H],419
amino,CC(=O)OCCCN,CC(=O)OC[CH]CN + [H],420
acetyl,CC(=O)CCCOC(C)=O,CC(=O)C[CH]COC(C)=O + [H],421
acetoxy,CC(=O)OCCCOC(C)=O,CC(=O)OC[CH]COC(C)=O + [H],421
carboxy,CC(=O)OCCCC(=O)O,CC(=O)OC[CH]CC(=O)O + [H],421
ethynyl,C#CCCCOC(C)=O,C#CC[CH]COC(C)=O + [H],422

substituent,molecule,product,bond dissociation enthalpy (kJ/mol)
phenoxy,c1ccc(OCOCOCc2cccs2)cc1,[CH](OCOc1ccccc1)OCc1cccs1 + [H],401
benzyl,c1ccc(CCOCOCc2cccs2)cc1,[CH](OCCc1ccccc1)OCc1cccs1 + [H],407
H,COCOCc1cccs1,CO[CH]OCc1cccs1 + [H],409
4-aminophenyl,Nc1ccc(COCOCc2cccs2)cc1,Nc1ccc(CO[CH]OCc2cccs2)cc1 + [H],411
methylthio,CSCOCOCc1cccs1,CSCO[CH]OCc1cccs1 + [H],413
methylsulfinyl,CS(=O)COCOCc1cccs1,CS(=O)CO[CH]OCc1cccs1 + [H],413
acetoxy,CC(=O)OCOCOCc1cccs1,CC(=O)OCO[CH]OCc1cccs1 + [H],416